**Bond lengths and angles, computed (isolated molecules, atoms numbered as in the SMILES, hydrogens last)**

CN(C)[C@@H]1CS[C@@H]2S[C@@H](COP(C)C)O[C@]21C(=O)[C@H]1COCN1:

bond: length (Å)
C1-N2: 1.457
N2-C3: 1.460
N2-C4: 1.455
C4-C5: 1.545
C5-S6: 1.843
S6-C7: 1.791
C7-S8: 1.800
S8-C9: 1.842
C9-C10: 1.515
C10-O11: 1.414
O11-P12: 1.660
P12-C13: 1.827
P12-C14: 1.825
C9-O15: 1.436
O15-C16: 1.421
C16-C17: 1.547
C17=O18: 1.208
C17-C19: 1.518
C19-C20: 1.567
C20-O21: 1.415
O21-C22: 1.424
C22-N23: 1.441
C16-C4: 1.539
N23-C19: 1.457
C16-C7: 1.520

angle: value (degrees)
C1-N2-C3: 108.4
C1-N2-C4: 112.5
C3-N2-C4: 109.8
N2-C4-C5: 113.3
N2-C4-C16: 114.3
C5-C4-C16: 104.2
C4-C5-S6: 108.9
C5-S6-C7: 89.9
S6-C7-S8: 125.0
S6-C7-C16: 107.6
S8-C7-C16: 102.7
C7-S8-C9: 85.3
S8-C9-C10: 113.9
S8-C9-O15: 108.9

CN(C)[C@@H]1CS[C@@H]2S[C@H](COP(C)C)O[C@@]21C(=O)[C@@H]1COCN1:

bond: length (Å)
C1-N2: 1.457
N2-C3: 1.454
N2-C4: 1.453
C4-C5: 1.530
C5-S6: 1.812
S6-C7: 1.834
C7-S8: 1.802
S8-C9: 1.817
C9-C10: 1.513
C10-O11: 1.419
O11-P12: 1.658
P12-C13: 1.820
P12-C14: 1.833
C9-O15: 1.417
O15-C16: 1.417
C16-C17: 1.533
C17=O18: 1.210
C17-C19: 1.508
C19-C20: 1.565
C20-O21: 1.415
O21-C22: 1.422
C22-N23: 1.444
C16-C4: 1.534
N23-C19: 1.457
C16-C7: 1.531

angle: value (degrees)
C1-N2-C3: 110.5
C1-N2-C4: 115.5
C3-N2-C4: 111.7
N2-C4-C5: 117.5
N2-C4-C16: 113.3
C5-C4-C16: 105.6
C4-C5-S6: 105.0
C5-S6-C7: 94.0
S6-C7-S8: 117.0
S6-C7-C16: 107.3
S8-C7-C16: 104.5
C7-S8-C9: 90.3
S8-C9-C10: 111.8
S8-C9-O15: 108.1

CN(C)[C@@H]1CSC[C@H](C(=O)NC2CCCC2)C1:

bond: length (Å)
C1-N2: 1.451
N2-C3: 1.453
N2-C4: 1.464
C4-C5: 1.532
C5-S6: 1.805
S6-C7: 1.803
C7-C8: 1.528
C8-C9: 1.519
C9=O10: 1.222
C9-N11: 1.354
N11-C12: 1.457
C12-C13: 1.528
C13-C14: 1.536
C14-C15: 1.549
C15-C16: 1.541
C8-C17: 1.530
C17-C4: 1.525
C16-C12: 1.524

angle: value (degrees)
C1-N2-C3: 110.2
C1-N2-C4: 112.3
C3-N2-C4: 114.8
N2-C4-C5: 114.5
N2-C4-C17: 110.3
C5-C4-C17: 110.9
C4-C5-S6: 111.8
C5-S6-C7: 97.4
S6-C7-C8: 112.4
C7-C8-C9: 108.1
C7-C8-C17: 111.6
C9-C8-C17: 109.0
C8-C9-O10: 121.7
C8-C9-N11: 115.9

CN(C)[C@@H]1CSC[C@@H]1/C(=N\O)NS(=O)(=O)c1ncsn1:

bond: length (Å)
C1-N2: 1.458
N2-C3: 1.459
N2-C4: 1.465
C4-C5: 1.535
C5-S6: 1.816
S6-C7: 1.816
C7-C8: 1.530
C8-C9: 1.510
C9=N10: 1.279
N10-O11: 1.408
C9-N12: 1.399
N12-S13: 1.633
S13=O14: 1.414
S13=O15: 1.424
S13-C16: 1.783
C16:N17: 1.364
N17:C18: 1.308
C18:S19: 1.705
S19:N20: 1.644
C8-C4: 1.539
N20:C16: 1.307

angle: value (degrees)
C1-N2-C3: 109.5
C1-N2-C4: 110.9
C3-N2-C4: 111.4
N2-C4-C5: 111.3
N2-C4-C8: 113.9
C5-C4-C8: 108.0
C4-C5-S6: 107.3
C5-S6-C7: 94.2
S6-C7-C8: 106.8
C7-C8-C9: 111.8
C7-C8-C4: 104.9
C9-C8-C4: 115.6
C8-C9-N10: 124.4
C8-C9-N12: 117.6